# Bond dissociation enthalpies, calculated (gas phase, 298.15 K, ±0.6 kcal/mol)

## CSCc1ccoc1

bond	radicals formed	bond dissociation enthalpy (kcal/mol)
C-S	[CH3] + [S]Cc1ccoc1	75.2
C-S	C[S] + [CH2]c1ccoc1	62.4
C-C	[CH2]SC + [c]1ccoc1	102.8
C-H	[CH2]SCc1ccoc1 + [H]	94.2
C-H	CS[CH]c1ccoc1 + [H]	85.5
C-H	CSCc1[c]coc1 + [H]	120.4
C-H	CSCc1c[c]oc1 + [H]	119.7
C-H	CSCc1[c]occ1 + [H]	120.0

## CSCc1nc(CNc2nccc(C(C)C(=O)O)n2)n[nH]1

bond	radicals formed	bond dissociation enthalpy (kcal/mol)
C-S	[CH3] + CC(C(=O)O)c1ccnc(NCc2n[nH]c(C[S])n2)n1	76.0
C-S	C[S] + [CH2]c1nc(CNc2nccc(C(C)C(=O)O)n2)n[nH]1	65.0
C-C	[CH2]SC + CC(C(=O)O)c1ccnc(NCc2n[c][nH]n2)n1	105.7
C-C	CSCc1n[c]n[nH]1 + [CH2]Nc1nccc(C(C)C(=O)O)n1	104.3
C-N	[CH2]c1n[nH]c(CSC)n1 + CC(C(=O)O)c1ccnc([NH])n1	79.5
C-N	CSCc1nc(C[NH])n[nH]1 + CC(C(=O)O)c1ccn[c]n1	111.4
C-C	CSCc1nc(CNc2n[c]ccn2)n[nH]1 + C[CH]C(=O)O	93.3
C-C	CSCc1nc(CNc2nccc([CH]C(=O)O)n2)n[nH]1 + [CH3]	74.9
C-C	C[CH]c1ccnc(NCc2n[nH]c(CSC)n2)n1 + O=[C]O	81.3
C-O	CSCc1nc(CNc2nccc(C(C)[C]=O)n2)n[nH]1 + [OH]	110.8
C-H	[CH2]SCc1nc(CNc2nccc(C(C)C(=O)O)n2)n[nH]1 + [H]	96.3
C-H	CS[CH]c1nc(CNc2nccc(C(C)C(=O)O)n2)n[nH]1 + [H]	87.1
C-H	CSCc1nc([CH]Nc2nccc(C(C)C(=O)O)n2)n[nH]1 + [H]	83.3
N-H	CSCc1nc(C[N]c2nccc(C(C)C(=O)O)n2)n[nH]1 + [H]	102.6
C-H	CSCc1nc(CNc2n[c]cc(C(C)C(=O)O)n2)n[nH]1 + [H]	106.7
C-H	CSCc1nc(CNc2nc[c]c(C(C)C(=O)O)n2)n[nH]1 + [H]	116.4
C-H	CSCc1nc(CNc2nccc([C](C)C(=O)O)n2)n[nH]1 + [H]	82.4
C-H	[CH2]C(C(=O)O)c1ccnc(NCc2n[nH]c(CSC)n2)n1 + [H]	102.3
O-H	CSCc1nc(CNc2nccc(C(C)C([O])=O)n2)n[nH]1 + [H]	111.5
N-H	CSCC1=NC(CNc2nccc(C(C)C(=O)O)n2)=N[N]1 + [H]	104.3

## CSCc1ncc(P(C)C)nn1

bond	radicals formed	bond dissociation enthalpy (kcal/mol)
C-S	[CH3] + CP(C)c1cnc(C[S])nn1	75.0
C-S	C[S] + [CH2]c1ncc(P(C)C)nn1	63.3
C-C	[CH2]SC + CP(C)c1cn[c]nn1	95.9
C-P	CSCc1nc[c]nn1 + C[P]C	83.0
C-P	C[P]c1cnc(CSC)nn1 + [CH3]	71.0
C-H	[CH2]SCc1ncc(P(C)C)nn1 + [H]	94.0
C-H	CS[CH]c1ncc(P(C)C)nn1 + [H]	82.5
C-H	CSCc1n[c]c(P(C)C)nn1 + [H]	103.9
C-H	[CH2]P(C)c1cnc(CSC)nn1 + [H]	98.2

## CSc1[nH]cnc1CN

bond	radicals formed	bond dissociation enthalpy (kcal/mol)
C-S	[CH3] + NCc1nc[nH]c1[S]	59.0
C-S	C[S] + NCc1[c][nH]cn1	95.1
C-C	CSc1[c]nc[nH]1 + [CH2]N	104.9
C-N	[CH2]c1nc[nH]c1SC + [NH2]	74.4
C-H	[CH2]Sc1[nH]cnc1CN + [H]	95.4
N-H	CSC1=C(CN)N=C[N]1 + [H]	89.0
C-H	CSc1[nH][c]nc1CN + [H]	115.7
C-H	CSc1[nH]cnc1[CH]N + [H]	80.3
N-H	CSc1[nH]cnc1C[NH] + [H]	100.0

## CSc1c(Br)nc(C)nc1CCO

bond	radicals formed	bond dissociation enthalpy (kcal/mol)
C-S	[CH3] + Cc1nc(Br)c([S])c(CCO)n1	68.0
C-S	C[S] + Cc1nc(Br)[c]c(CCO)n1	87.3
C-Br	CSc1[c]nc(C)nc1CCO + [Br]	73.7
C-C	CSc1c(Br)n[c]nc1CCO + [CH3]	104.0
C-C	CSc1[c]nc(C)nc1Br + [CH2]CO	102.9
C-C	[CH2]c1nc(C)nc(Br)c1SC + [CH2]O	78.7
C-O	[CH2]Cc1nc(C)nc(Br)c1SC + [OH]	96.6
C-H	[CH2]Sc1c(Br)nc(C)nc1CCO + [H]	95.5
C-H	[CH2]c1nc(Br)c(SC)c(CCO)n1 + [H]	93.5
C-H	CSc1c(Br)nc(C)nc1[CH]CO + [H]	90.0
C-H	CSc1c(Br)nc(C)nc1C[CH]O + [H]	94.1
O-H	CSc1c(Br)nc(C)nc1CC[O] + [H]	106.4

## CSc1c(C(=NO)C(C)=O)c(NN)cc2c(P(C)CF)noc12

bond	radicals formed	bond dissociation enthalpy (kcal/mol)
C-S	[CH3] + CC(=O)C(=NO)c1c(NN)cc2c(P(C)CF)noc2c1[S]	68.4
C-S	C[S] + CC(=O)C(=NO)c1[c]c2onc(P(C)CF)c2cc1NN	91.7
C-C	CSc1[c]c(NN)cc2c(P(C)CF)noc12 + CC(=O)[C]=NO	112.2
N-O	CSc1c(C(=[N])C(C)=O)c(NN)cc2c(P(C)CF)noc12 + [OH]	60.7
C-C	CSc1c([C]=NO)c(NN)cc2c(P(C)CF)noc12 + C[C]=O	84.5
C-C	CSc1c(C([C]=O)=NO)c(NN)cc2c(P(C)CF)noc12 + [CH3]	88.1
C-N	CSc1c(C(=NO)C(C)=O)[c]cc2c(P(C)CF)noc12 + [NH]N	85.4
N-N	CSc1c(C(=NO)C(C)=O)c([NH])cc2c(P(C)CF)noc12 + [NH2]	54.4
C-P	CSc1c(C(=NO)C(C)=O)c(NN)cc2[c]noc12 + C[P]CF	91.3
C-P	CSc1c(C(=NO)C(C)=O)c(NN)cc2c([P]CF)noc12 + [CH3]	71.6
C-P	C[P]c1noc2c(SC)c(C(=NO)C(C)=O)c(NN)cc12 + [CH2]F	69.9
C-F	[CH2]P(C)c1noc2c(SC)c(C(=NO)C(C)=O)c(NN)cc12 + [F]	104.7
C-H	[CH2]Sc1c(C(=NO)C(C)=O)c(NN)cc2c(P(C)CF)noc12 + [H]	96.7
O-H	CSc1c(C(=N[O])C(C)=O)c(NN)cc2c(P(C)CF)noc12 + [H]	83.4
C-H	[CH2]C(=O)C(=NO)c1c(NN)cc2c(P(C)CF)noc2c1SC + [H]	96.7
N-H	CSc1c(C(=NO)C(C)=O)c([N]N)cc2c(P(C)CF)noc12 + [H]	76.6
N-H	CSc1c(C(=NO)C(C)=O)c(N[NH])cc2c(P(C)CF)noc12 + [H]	80.0
C-H	CSc1c(C(=NO)C(C)=O)c(NN)[c]c2c(P(C)CF)noc12 + [H]	112.3
C-H	[CH2]P(CF)c1noc2c(SC)c(C(=NO)C(C)=O)c(NN)cc12 + [H]	99.2
C-H	CSc1c(C(=NO)C(C)=O)c(NN)cc2c(P(C)[CH]F)noc12 + [H]	96.8

## CSc1c(C(C)(C)C)nc(C)c(C(N)(F)F)c1C(C)=O

bond	radicals formed	bond dissociation enthalpy (kcal/mol)
C-S	[CH3] + CC(=O)c1c([S])c(C(C)(C)C)nc(C)c1C(N)(F)F	67.7
C-S	C[S] + CC(=O)c1[c]c(C(C)(C)C)nc(C)c1C(N)(F)F	80.5
C-C	CSc1[c]nc(C)c(C(N)(F)F)c1C(C)=O + C[C](C)C	93.0
C-C	CSc1c([C](C)C)nc(C)c(C(N)(F)F)c1C(C)=O + [CH3]	75.7
C-C	CSc1c(C(C)(C)C)n[c]c(C(N)(F)F)c1C(C)=O + [CH3]	98.5
C-C	CSc1c(C(C)=O)[c]c(C)nc1C(C)(C)C + N[C](F)F	103.5
C-N	CSc1c(C(C)(C)C)nc(C)c([C](F)F)c1C(C)=O + [NH2]	95.3
C-F	CSc1c(C(C)(C)C)nc(C)c([C](N)F)c1C(C)=O + [F]	112.0
C-C	CSc1[c]c(C(N)(F)F)c(C)nc1C(C)(C)C + C[C]=O	92.7
C-C	CSc1c(C(C)(C)C)nc(C)c(C(N)(F)F)c1[C]=O + [CH3]	86.2
C-H	[CH2]Sc1c(C(C)(C)C)nc(C)c(C(N)(F)F)c1C(C)=O + [H]	96.0
C-H	[CH2]C(C)(C)c1nc(C)c(C(N)(F)F)c(C(C)=O)c1SC + [H]	100.4
C-H	[CH2]c1nc(C(C)(C)C)c(SC)c(C(C)=O)c1C(N)(F)F + [H]	91.6
N-H	CSc1c(C(C)(C)C)nc(C)c(C([NH])(F)F)c1C(C)=O + [H]	106.9
C-H	[CH2]C(=O)c1c(SC)c(C(C)(C)C)nc(C)c1C(N)(F)F + [H]	95.5

## CSc1c(C(C)=O)cc(OC(C)C(N)=O)c2c(C(N)=O)cccc12

bond	radicals formed	bond dissociation enthalpy (kcal/mol)
C-S	[CH3] + CC(=O)c1cc(OC(C)C(N)=O)c2c(C(N)=O)cccc2c1[S]	64.8
C-S	C[S] + CC(=O)c1[c]c2cccc(C(N)=O)c2c(OC(C)C(N)=O)c1	83.6
C-C	CSc1[c]cc(OC(C)C(N)=O)c2c(C(N)=O)cccc12 + C[C]=O	95.3
C-C	CSc1c([C]=O)cc(OC(C)C(N)=O)c2c(C(N)=O)cccc12 + [CH3]	84.4
C-O	CSc1c(C(C)=O)c[c]c2c(C(N)=O)cccc12 + CC([O])C(N)=O	103.7
C-O	CSc1c(C(C)=O)cc([O])c2c(C(N)=O)cccc12 + C[CH]C(N)=O	63.5
C-C	CSc1c(C(C)=O)cc(O[CH]C(N)=O)c2c(C(N)=O)cccc12 + [CH3]	85.5
C-C	C[CH]Oc1cc(C(C)=O)c(SC)c2cccc(C(N)=O)c12 + N[C]=O	90.9
C-N	CSc1c(C(C)=O)cc(OC(C)[C]=O)c2c(C(N)=O)cccc12 + [NH2]	107.0
C-C	CSc1c(C(C)=O)cc(OC(C)C(N)=O)c2[c]cccc12 + N[C]=O	101.7
C-N	CSc1c(C(C)=O)cc(OC(C)C(N)=O)c2c([C]=O)cccc12 + [NH2]	101.4
C-H	[CH2]Sc1c(C(C)=O)cc(OC(C)C(N)=O)c2c(C(N)=O)cccc12 + [H]	97.0
C-H	[CH2]C(=O)c1cc(OC(C)C(N)=O)c2c(C(N)=O)cccc2c1SC + [H]	96.5
C-H	CSc1c(C(C)=O)[c]c(OC(C)C(N)=O)c2c(C(N)=O)cccc12 + [H]	112.9
C-H	CSc1c(C(C)=O)cc(O[C](C)C(N)=O)c2c(C(N)=O)cccc12 + [H]	93.0
C-H	[CH2]C(Oc1cc(C(C)=O)c(SC)c2cccc(C(N)=O)c12)C(N)=O + [H]	103.2
N-H	CSc1c(C(C)=O)cc(OC(C)C([NH])=O)c2c(C(N)=O)cccc12 + [H]	117.8
N-H	CSc1c(C(C)=O)cc(OC(C)C(N)=O)c2c(C([NH])=O)cccc12 + [H]	113.5
C-H	CSc1c(C(C)=O)cc(OC(C)C(N)=O)c2c(C(N)=O)[c]ccc12 + [H]	112.9
C-H	CSc1c(C(C)=O)cc(OC(C)C(N)=O)c2c(C(N)=O)c[c]cc12 + [H]	113.0
C-H	CSc1c(C(C)=O)cc(OC(C)C(N)=O)c2c(C(N)=O)cc[c]c12 + [H]	113.4